Deprotonation enthalpies (calculated, isolated molecules, 298.15 K, ±2 kJ/mol):

OB(O)CC(=S)OCCl:

{"ion_formed": "[O-]B(O)CC(=S)OCCl", "atom": "O", "deprotonation_enthalpy_kj_per_mol": 1451}

OB(O)COC(=S)CBr:

{"ion_formed": "[O-]B(O)COC(=S)CBr", "atom": "O", "deprotonation_enthalpy_kj_per_mol": 1454}

OCC(=S)OCBr:

{"ion_formed": "[O-]CC(=S)OCBr", "atom": "O", "deprotonation_enthalpy_kj_per_mol": 1498}